## Computed geometry and vibrations (isolated molecules, Å, at the energy minimum)

### OB(O)[C@]1(Cl)COC[C@@H](OC(F)(F)F)C1, C6H9BClF3O4

24
OB(O)[C@]1(Cl)COC[C@@H](OC(F)(F)F)C1
H 0.460 -0.984 -1.673
H -1.832 0.801 1.484
H 1.347 0.406 1.951
F -2.950 -1.565 1.160
C 0.165 -0.047 -1.203
H -0.478 -1.044 0.606
B 2.218 -0.268 0.358
O 3.078 -1.163 -0.180
H 1.708 2.497 0.529
C -1.185 0.990 0.632
C -0.850 -0.301 -0.101
Cl 2.422 1.219 -1.982
C -2.634 -1.832 -0.115
F -1.851 -2.915 -0.091
O 2.031 -0.229 1.703
H 0.374 2.595 -0.641
C 1.381 0.682 -0.623
C 0.887 1.946 0.076
H -0.301 0.584 -1.963
F -3.741 -2.131 -0.765
H 3.492 -1.709 0.493
O -2.052 -0.793 -0.727
H -1.690 1.671 -0.060
O -0.000 1.591 1.134

Frequencies (harmonic, cm-1): 24, 50, 63, 65, 135, 166, 172, 200, 223, 289, 307, 318, 342, 362, 436, 449, 464, 473, 494, 542, 582, 629, 643, 680, 686, 719, 767, 870, 898, 910, 939, 963, 985, 1022, 1036, 1095, 1112, 1123, 1153, 1173, 1190, 1201, 1229, 1264, 1291, 1310, 1327, 1329, 1358, 1381, 1398, 1412, 1438, 1461, 1499, 1505, 1519, 3022, 3024, 3043, 3079, 3114, 3126, 3140, 3733, 3850
Zero-point energy: 453 kJ/mol
Entropy at 298.15 K (vibrations below 60 cm^-1 counted as 60): 499.8 J/(mol K)
Rotational constants (GHz): 0.904, 0.293, 0.290

### OB(O)/C=C/C=N\C(F)F, C4H6BF2NO2

16
OB(O)/C=C/C=N\C(F)F
H 0.875 -1.332 -1.469
O -0.710 -2.097 1.541
O 0.283 -3.659 0.106
B -0.029 -2.362 0.397
H 0.969 0.916 -2.007
H -0.402 0.333 0.740
C 0.092 0.114 -0.198
H -0.894 -2.892 2.045
C 0.461 1.213 -1.091
N 0.261 2.466 -0.944
C 0.361 -1.161 -0.526
F 0.332 2.636 1.342
H -1.398 2.457 0.366
F -0.559 4.236 0.175
C -0.411 2.900 0.234
H 0.770 -3.766 -0.710

Frequencies (harmonic, cm-1): 32, 46, 72, 125, 144, 177, 292, 321, 390, 450, 513, 514, 524, 569, 637, 690, 693, 846, 851, 968, 1010, 1018, 1030, 1050, 1102, 1138, 1174, 1250, 1340, 1369, 1374, 1408, 1430, 1445, 1650, 1694, 3085, 3114, 3117, 3193, 3862, 3897
Zero-point energy: 297 kJ/mol
Entropy at 298.15 K (vibrations below 60 cm^-1 counted as 60): 424.9 J/(mol K)
Rotational constants (GHz): 3.593, 0.482, 0.439

### OB(O)/C=C\C=N/C(F)F, C4H6BF2NO2

16
OB(O)/C=C\C=N/C(F)F
B 1.704 1.345 -0.801
C -2.085 -1.757 1.237
O 2.272 2.312 -1.580
C -0.514 -0.009 -0.359
C -0.065 -0.670 0.872
H 3.331 1.225 0.232
C 0.238 0.857 -1.067
H -1.511 -0.241 -0.711
N -0.744 -1.465 1.612
H -0.252 1.269 -1.946
F -2.639 -2.530 2.190
F -2.124 -2.473 0.080
H 0.946 -0.458 1.194
H -2.715 -0.874 1.117
H 1.701 2.643 -2.273
O 2.458 0.826 0.203

Frequencies (harmonic, cm-1): 20, 34, 69, 117, 164, 242, 274, 332, 406, 451, 494, 518, 574, 589, 631, 691, 736, 778, 800, 976, 1011, 1027, 1039, 1049, 1097, 1111, 1174, 1269, 1321, 1373, 1404, 1415, 1446, 1470, 1634, 1690, 3082, 3116, 3180, 3193, 3850, 3897
Zero-point energy: 298 kJ/mol
Entropy at 298.15 K (vibrations below 60 cm^-1 counted as 60): 421.3 J/(mol K)
Rotational constants (GHz): 4.195, 0.484, 0.448